## Bonds broken and formed, computed (isolated molecules, 298.15 K, bond dissociation enthalpies in kcal/mol, machine-learned potential, ±0.5 kcal/mol)

C=CC(=O)CCl + chlorine, ClCl → C=CC(=O)Cl + dichloromethane, ClCCl; broken C-C in C=CC(=O)CCl 79.1, Cl-Cl in chlorine, ClCl 57.8; formed C-Cl in C=CC(=O)Cl 83.6, C-Cl in dichloromethane, ClCCl 78.8; ΔH 136.9 - 162.4 = -25.5 kcal/mol

C=CC(=O)COC(C)=O + water, O → vinyl alcohol, C=CO + CC(=O)OCC=O; broken C-C in C=CC(=O)COC(C)=O 95.6, O-H in water, O 118.6; formed C-O in vinyl alcohol, C=CO 109.7, C-H in CC(=O)OCC=O 89.6; ΔH 214.2 - 199.3 = 14.9 kcal/mol